# Computed reaction thermochemistry (isolated molecules, 298.15 K, ±1 kcal/mol)

reaction: type; reaction enthalpy (kcal/mol); ΔG (kcal/mol)
CCC(Nc1nn[nH]n1)c1ccc2c(Cl)nnnc2c1C=NO + hydrogen chloride, Cl -> CCC(Nc1nn[nH]n1)c1ccc2cnnnc2c1C=NO + chlorine, ClCl: reverse of the chlorination of the aromatic ring; 29.8; 28.9
CCC(Nc1nn[nH]n1)c1ccc2c([N+](=O)[O-])nnnc2c1C=NO + water, O -> CCC(Nc1nn[nH]n1)c1ccc2cnnnc2c1C=NO + nitric acid, O[N+](=O)[O-]: reverse of the nitration of the aromatic ring with nitric acid; 22.6; 21.2
CCC(O)C(C)c1nc(O)c(C)c(Cl)n1 + hydrogen chloride, Cl -> CCC(O)C(C)c1ncc(C)c(O)n1 + chlorine, ClCl: reverse of the chlorination of the aromatic ring; 28.5; 28.0
CCC(=O)C(C)c1ncc(C)c(O)n1 + hydrogen, [H][H] -> CCC(O)C(C)c1ncc(C)c(O)n1: reverse of the loss of hydrogen from the alcohol; -16.1; -6.4